Conformers of C=CO[C@@H](/C=C\N)S(C)(=O)=O, computed (gas phase, atoms numbered as in the SMILES, hydrogens last, from a machine-learned potential, ±0.004 eV)

conformer  shape                                                                                                                         ΔE (eV)
1          C1-C2-O3-C4 -176°; C2-O3-C4-C5 155°; O3-C4-C5-C6 -159°; C5-C6-N7-H18 -37°; O3-C4-S8-C9 -66°; hydrogen bond N7-H···O11 2.06 Å  0.000
2          C1-C2-O3-C4 -4°; C2-O3-C4-C5 80°; O3-C4-C5-C6 -159°; C5-C6-N7-H18 -38°; O3-C4-S8-C9 -67°; hydrogen bond N7-H···O10 2.07 Å     0.001
3          C1-C2-O3-C4 -3°; C2-O3-C4-C5 79°; O3-C4-C5-C6 -156°; C5-C6-N7-H18 -41°; O3-C4-S8-C9 51°; hydrogen bond N7-H···O10 2.12 Å      0.010
4          C1-C2-O3-C4 12°; C2-O3-C4-C5 144°; O3-C4-C5-C6 -158°; C5-C6-N7-H18 -171°; O3-C4-S8-C9 -67°; hydrogen bond N7-H···O11 2.05 Å   0.027
5          C1-C2-O3-C4 -175°; C2-O3-C4-C5 156°; O3-C4-C5-C6 23°; C5-C6-N7-H18 -158°; O3-C4-S8-C9 -61°                                    0.062